Computed reaction thermochemistry (isolated molecules, 298.15 K, machine-learned potential, ±0.03 eV)

reaction	ΔH (eV)	Gibbs energy of reaction (eV)	log10 K
C#CC1CCN(c2ccccc2)CC1 + O[N+](=O)[O-] = C#CC1CCN(c2ccc([N+](=O)[O-])cc2)CC1 + O	-1.391	-1.326	22.4
C#CC1CCN(c2ccccc2)CC1 + ClCl = C#CC1(Cl)CCN(c2ccccc2)CC1 + Cl	-1.270	-1.230	20.8
C#CN1CCC(C#N)CC1 + O = C#CN1CCC(C(N)=O)CC1	-0.740	-0.285	4.8
C#CN1CCC(C#N)CC1 + ClCl = C#CN1CCC(Cl)(C#N)CC1 + Cl	-1.149	-1.117	18.9
C#CN1CCC(C(=O)O)CC1 + C = C#CN1CCC(C)CC1 + O=CO	0.360	0.282	-4.8
C#CN1CCC(C(=O)O)CC1 + CN = C#CN1CCC(C(=O)NC)CC1 + O	-0.274	-0.249	4.2
C#CN1CCC(C(C)(C)C)CC1 + ClCl = C#CN1CCC(C(C)(C)C)CC1Cl + Cl	-1.260	-1.237	20.9
C#CN1CCC(C(C)(C)C)CC1 + ClCl = C#CN1CCC(Cl)(C(C)(C)C)CC1 + Cl	-1.363	-1.311	22.2
C#CN1CCC(C(F)(F)F)CC1 + [H][H] = C=CN1CCC(C(F)(F)F)CC1	-2.027	-1.625	27.5
C#CN1CCC(C(F)(F)F)CC1 + C = C#CN1CCC(C)CC1 + FC(F)F	0.386	0.309	-5.2
C#CN1CCC(C=C)CC1 + [H][H] = C=CC1CCN(C=C)CC1	-2.016	-1.612	27.3
C#CN1CCC(C=C)CC1 + Cl = C#CN1CCC(C(C)Cl)CC1	-0.745	-0.267	4.5
C#CN1CCC(CN)CC1 + C = C#CN1CCC(C)CC1 + CN	0.187	0.107	-1.8
C#CN1CCC(CN)CC1 + ClCl = C#CN1CCC(CN)CC1Cl + Cl	-1.256	-1.227	20.7
C#CN1CCC(Cc2ccccc2)CC1 + C = C#CN1CCC(C)CC1 + Cc1ccccc1	0.142	0.008	-0.1
C#CN1CCC(Cc2ccccc2)CC1 + O[N+](=O)[O-] = C#CN1CCC(Cc2ccccc2[N+](=O)[O-])CC1 + O	-1.231	-1.148	19.4